Enthalpies of homolysis, calculated (isolated molecules, 298.15 K, some bonds left out, ±2 kJ/mol)

CCC1CC(OC(C)=O)CCC1C1CC1

bond	radicals formed	enthalpy of homolysis (kJ/mol)
C-H	CCC1CC(OC(C)=O)CCC1C1[CH]C1 + [H] (hydrogen atom)	455
C-H	CCC1CC(OC(C)=O)CCC1[C]1CC1 + [H] (hydrogen atom)	444
C-H	CCC1CC(OC(C)=O)[CH]CC1C1CC1 + [H] (hydrogen atom)	425
C-H	[CH2]CC1CC(OC(C)=O)CCC1C1CC1 + [H] (hydrogen atom)	423
C-O	CCC1CC([O])CCC1C1CC1 + C[C]=O (acetyl radical)	422
C-H	CCC1C[C](OC(C)=O)CCC1C1CC1 + [H] (hydrogen atom)	419
C-H	CCC1[CH]C(OC(C)=O)CCC1C1CC1 + [H] (hydrogen atom)	419
C-H	CCC1CC(OC(C)=O)C[CH]C1C1CC1 + [H] (hydrogen atom)	419
C-H	[CH2]C(=O)OC1CCC(C2CC2)C(CC)C1 + [H] (hydrogen atom)	413
C-H	C[CH]C1CC(OC(C)=O)CCC1C1CC1 + [H] (hydrogen atom)	412
C-C	CCC1[CH]CCC(OC(C)=O)C1 + [CH]1CC1	408
C-H	CC[C]1CC(OC(C)=O)CCC1C1CC1 + [H] (hydrogen atom)	406
C-H	CCC1CC(OC(C)=O)CC[C]1C1CC1 + [H] (hydrogen atom)	403
C-C	CCC1CC(O[C]=O)CCC1C1CC1 + [CH3] (methyl radical)	391
C-O	CCC1C[CH]CCC1C1CC1 + CC([O])=O	381
C-C	[CH3] (methyl radical) + [CH2]C1CC(OC(C)=O)CCC1C1CC1	374
C-C	[CH2]C (ethyl radical) + CC(=O)OC1C[CH]C(C2CC2)CC1	364

CCC1CCC(Br)C(Br)C1

bond	radicals formed	enthalpy of homolysis (kJ/mol)
C-H	[CH2]CC1CCC(Br)C(Br)C1 + [H] (hydrogen atom)	422
C-H	CCC1[CH]CC(Br)C(Br)C1 + [H] (hydrogen atom)	422
C-H	C[CH]C1CCC(Br)C(Br)C1 + [H] (hydrogen atom)	414
C-H	CC[C]1CCC(Br)C(Br)C1 + [H] (hydrogen atom)	413
C-H	CCC1[CH]C(Br)C(Br)CC1 + [H] (hydrogen atom)	403
C-H	CCC1C[CH]C(Br)C(Br)C1 + [H] (hydrogen atom)	402
C-H	CCC1CC[C](Br)C(Br)C1 + [H] (hydrogen atom)	397
C-H	CCC1CCC(Br)[C](Br)C1 + [H] (hydrogen atom)	396
C-C	[CH3] (methyl radical) + [CH2]C1CCC(Br)C(Br)C1	376
C-C	[CH2]C (ethyl radical) + BrC1C[CH]CCC1Br	370
C-Br	CCC1C[CH]C(Br)CC1 + [Br] (bromine atom)	284

CCC1CCC(Br)CC1C=O

bond	radicals formed	enthalpy of homolysis (kJ/mol)
C-H	[CH2]CC1CCC(Br)CC1C=O + [H] (hydrogen atom)	423
C-H	CCC1[CH]CC(Br)CC1C=O + [H] (hydrogen atom)	414
C-H	CCC1CC[C](Br)CC1C=O + [H] (hydrogen atom)	410
C-H	C[CH]C1CCC(Br)CC1C=O + [H] (hydrogen atom)	410
C-H	CC[C]1CCC(Br)CC1C=O + [H] (hydrogen atom)	406
C-H	CCC1CCC(Br)[CH]C1C=O + [H] (hydrogen atom)	404
C-H	CCC1C[CH]C(Br)CC1C=O + [H] (hydrogen atom)	402
C-C	[CH3] (methyl radical) + [CH2]C1CCC(Br)CC1C=O	371
C-H	CCC1CCC(Br)CC1[C]=O + [H] (hydrogen atom)	371
C-H	CCC1CCC(Br)C[C]1C=O + [H] (hydrogen atom)	369
C-C	[CH2]C (ethyl radical) + O=CC1[CH]CCC(Br)C1	365
C-C	CCC1[CH]CC(Br)CC1 + [CH]=O (formyl radical)	341
C-Br	CCC1CC[CH]CC1C=O + [Br] (bromine atom)	300

CCC1CCC(C#N)C(Br)C1

bond	radicals formed	enthalpy of homolysis (kJ/mol)
C-H	[CH2]CC1CCC(C#N)C(Br)C1 + [H] (hydrogen atom)	424
C-H	CCC1C[CH]C(C#N)C(Br)C1 + [H] (hydrogen atom)	420
C-H	CCC1[CH]CC(C#N)C(Br)C1 + [H] (hydrogen atom)	416
C-H	CCC1CCC(C#N)[C](Br)C1 + [H] (hydrogen atom)	414
C-H	C[CH]C1CCC(C#N)C(Br)C1 + [H] (hydrogen atom)	412
C-H	CC[C]1CCC(C#N)C(Br)C1 + [H] (hydrogen atom)	407
C-H	CCC1[CH]C(Br)C(C#N)CC1 + [H] (hydrogen atom)	404
C-C	[CH3] (methyl radical) + [CH2]C1CCC(C#N)C(Br)C1	375
C-H	CCC1CC[C](C#N)C(Br)C1 + [H] (hydrogen atom)	373
C-C	[CH2]C (ethyl radical) + N#CC1CC[CH]CC1Br	369
C-Br	CCC1C[CH]C(C#N)CC1 + [Br] (bromine atom)	296

CCC1CCC(C#N)C(C=O)C1

bond	radicals formed	enthalpy of homolysis (kJ/mol)
C-C	CCC1CC[CH]C(C=O)C1 + [C]#N	503
C-H	CCC1C[CH]C(C#N)C(C=O)C1 + [H] (hydrogen atom)	422
C-H	[CH2]CC1CCC(C#N)C(C=O)C1 + [H] (hydrogen atom)	422
C-H	CCC1[CH]C(C=O)C(C#N)CC1 + [H] (hydrogen atom)	421
C-H	CCC1[CH]CC(C#N)C(C=O)C1 + [H] (hydrogen atom)	418
C-H	C[CH]C1CCC(C#N)C(C=O)C1 + [H] (hydrogen atom)	417
C-H	CC[C]1CCC(C#N)C(C=O)C1 + [H] (hydrogen atom)	408
C-H	CCC1CC[C](C#N)C(C=O)C1 + [H] (hydrogen atom)	383
C-H	CCC1CCC(C#N)C([C]=O)C1 + [H] (hydrogen atom)	380
C-C	[CH3] (methyl radical) + [CH2]C1CCC(C#N)C(C=O)C1	376
C-H	CCC1CCC(C#N)[C](C=O)C1 + [H] (hydrogen atom)	370
C-C	[CH2]C (ethyl radical) + N#CC1CC[CH]CC1C=O	369
C-C	CCC1C[CH]C(C#N)CC1 + [CH]=O (formyl radical)	348

CCC1CCC(C(=O)O)CC1CO

bond	radicals formed	enthalpy of homolysis (kJ/mol)
O-H	CCC1CCC(C([O])=O)CC1CO + [H] (hydrogen atom)	456
C-O	CCC1CCC([C]=O)CC1CO + [OH] (hydroxyl radical)	456
O-H	CCC1CCC(C(=O)O)CC1C[O] + [H] (hydrogen atom)	437
C-H	[CH2]CC1CCC(C(=O)O)CC1CO + [H] (hydrogen atom)	422
C-H	CCC1CCC(C(=O)O)[CH]C1CO + [H] (hydrogen atom)	415
C-H	CCC1C[CH]C(C(=O)O)CC1CO + [H] (hydrogen atom)	415
C-H	CCC1[CH]CC(C(=O)O)CC1CO + [H] (hydrogen atom)	415
C-H	C[CH]C1CCC(C(=O)O)CC1CO + [H] (hydrogen atom)	411
C-H	CC[C]1CCC(C(=O)O)CC1CO + [H] (hydrogen atom)	406
C-H	CCC1CCC(C(=O)O)C[C]1CO + [H] (hydrogen atom)	398
C-H	CCC1CCC(C(=O)O)CC1[CH]O + [H] (hydrogen atom)	396
C-O	[CH2]C1CC(C(=O)O)CCC1CC + [OH] (hydroxyl radical)	391
C-C	CCC1CC[CH]CC1CO + O=[C]O	385
C-H	CCC1CC[C](C(=O)O)CC1CO + [H] (hydrogen atom)	375
C-C	[CH3] (methyl radical) + [CH2]C1CCC(C(=O)O)CC1CO	370
C-C	[CH2]C (ethyl radical) + O=C(O)C1CC[CH]C(CO)C1	362
C-C	CCC1[CH]CC(C(=O)O)CC1 + [CH2]O	353